## Enthalpies of isomers, computed (isolated molecules, 298.15 K)

### C17H26N4O2S (±0.015 eV)

isomer	ΔH relative to the lowest isomer listed (eV)
CC(=O)N1CCCS[C@H]1O[C@H]1CCC[C@@H](NCc2ncccn2)C1	0.000
CC(=O)N1CCCS[C@H]1O[C@H]1CCC[C@H](NCc2ncccn2)C1	0.123
CC(=O)N1CCCS[C@H]1O[C@@H]1CCC[C@@H](NCc2ncccn2)C1	0.205
CC(=O)N1CCCS[C@H]1O[C@@H]1CCC[C@H](NCc2ncccn2)C1	0.216

### C8H11NO2 (±0.02 eV)

isomer	ΔH relative to the lowest isomer listed (eV)
C=C(C)CC(=C=O)NC(C)=O	0.216
OCn1ccc2c1CCCO2	0.000
NC/C=C/OCc1ccco1	1.081

### C7H8N2O3S (±0.01 eV)

isomer	ΔH relative to the lowest isomer listed (eV)
N[C@H]1Oc2ncsc2C[C@@H]1C(=O)O	0.011
N[C@H]1Oc2ncsc2C[C@H]1C(=O)O	0.000

### C9H12 (±0.008 eV)

isomer	ΔH relative to the lowest isomer listed (eV)
C=C[C@H]1CC[C@@H]1C#CC	0.000
C=C[C@H]1CC[C@H]1C#CC	0.044

### C9H16O2 (±0.009 eV)

isomer	ΔH relative to the lowest isomer listed (eV)
C=CO[C@H](/C=C/C(C)C)OC	0.000
C=CO[C@H](/C=C\C(C)C)OC	0.049

### C14H16O (±0.011 eV)

isomer	ΔH relative to the lowest isomer listed (eV)
C=CC[C@H](C=C)O/C=C/c1ccccc1	0.048
C=CC[C@H](C=C)O/C=C\c1ccccc1	0.000

### C17H30N4O (±0.014 eV)

isomer	ΔH relative to the lowest isomer listed (eV)
O=C(N[C@]12CCCCC[C@@H]1[C@H]1CCCN[C@@H]1C2)N1CCCN1	0.160
O=C(N[C@]12CCCCC[C@H]1[C@H]1CCCN[C@H]1C2)N1CCCN1	0.098
O=C(N[C@]12CCCCC[C@H]1[C@@H]1CCCN[C@@H]1C2)N1CCCN1	0.000
O=C(N[C@]12CCCCC[C@H]1[C@H]1CCCN[C@@H]1C2)N1CCCN1	0.191

### C5H10N2O (±0.008 eV)

isomer	ΔH relative to the lowest isomer listed (eV)
C/N=C(\C)NC(C)=O	0.000
C/N=C(/C)NC(C)=O	0.038